## Computed electron affinities of radicals (isolated molecules, 298.15 K, ±0.5 kcal/mol)

radical         anion            electron affinity (kcal/mol)
C=CC1CCCC[N]C1  C=CC1CCCC[N-]C1  21.0
C=CC1CCC[N]C1   C=CC1CCC[N-]C1   20.7